Proton affinities of O=Cc1cccc(NCC(=O)O)c1, computed (gas phase, 298.15 K, ±2 kJ/mol)

ion formed	atom	proton affinity (kJ/mol)
O=Cc1cccc([NH2+]CC(=O)O)c1	N	885
O=C(O)CNc1cccc(C=[OH+])c1	O	859
O=Cc1cccc(NCC(O)=[OH+])c1	O	828